Calculated enthalpies of isomers of C9H9NO2 (isolated molecules, 298.15 K, machine-learned potential, ±0.02 eV):

isomer,ΔH relative to the lowest isomer listed (eV)
O=C(O)c1cccc2c1CCN2,0.000
O=C(O)c1cccnc1C1CC1,0.994
C=CCOC(=O)c1ccncc1,1.310
COc1c(C)cc(O)cc1C#N,1.356
CC(=O)c1cccc(/C=N/O)c1,2.109
C#COc1[nH]c(C)cc1OC=C,4.859